## Reaction thermochemistry, computed (isolated molecules, 298.15 K, ±2 kJ/mol)

reaction	type	ΔH (kJ/mol)	Gibbs energy of reaction (kJ/mol)
N#CCSCCCl + hydrogen chloride, Cl -> CCSCC#N + chlorine, ClCl	reverse of the chlorination of a saturated carbon	113.8	112.2
CC(Cl)SCC(=O)O + hydrogen chloride, Cl -> CCSCC(=O)O + chlorine, ClCl	reverse of the chlorination of a saturated carbon	125.8	122.2
CCS(=O)CC(C)(C)C + water, O -> CCSCC(C)(C)C + hydrogen peroxide, OO	reverse of the oxidation of the sulfur atom with hydrogen peroxide	219.6	214.1
ethane, CC + CSCC(N)=O -> CCSCC(N)=O + methane, C	reverse of the exchange of groups with methane	-13.6	-9.2
methylcyclopropane, CC1CC1 + CCSC -> CCSCC1CC1 + methane, C	reverse of the exchange of groups with methane	-15.9	-5.5
CC(Cl)SCC=O + hydrogen chloride, Cl -> CCSCC=O + chlorine, ClCl	reverse of the chlorination of a saturated carbon	123.1	120.0
CCSCC + dimethyl ether, COC -> CCSCCOC + methane, C	reverse of the exchange of groups with methane	-23.1	-17.8
CCSCO + hydrogen chloride, Cl -> CCSCCl + water, O	reverse of the exchange of chlorine for hydroxyl	-15.1	-16.9
ethane, CC + CSCF -> CCSCF + methane, C	reverse of the exchange of groups with methane	-13.4	-9.9
NCSCCCl + hydrogen chloride, Cl -> CCSCN + chlorine, ClCl	reverse of the chlorination of a saturated carbon	118.0	116.4
ethane, CC + CCSCNC=O -> CCSCNC(C)=O + methane, C	reverse of the exchange of groups with methane	-37.5	-36.6
OCSCCCl + hydrogen chloride, Cl -> CCSCO + chlorine, ClCl	reverse of the chlorination of a saturated carbon	119.2	117.5